Proton affinities (computed, isolated molecules, 298.15 K, ±0.5 kcal/mol)

COCC(N)CC(C)C

{"ion_formed": "COCC([NH3+])CC(C)C", "atom": "N", "proton_affinity_kcal_per_mol": 227.3}

COCC(N)CC(N)=O

{"ion_formed": "COCC([NH3+])CC(N)=O", "atom": "N", "proton_affinity_kcal_per_mol": 234.3}

COCC(N)COC

{"ion_formed": "COCC([NH3+])COC", "atom": "N", "proton_affinity_kcal_per_mol": 229.8}